Electron affinities of radicals, calculated (gas phase, 298.15 K, machine-learned potential, ±3 kJ/mol)

radical	anion	electron affinity (kJ/mol)
CCc1nc(N(C)C)c(C(=O)[N]c2cnc[nH]2)c(O)c1CC	CCc1nc(N(C)C)c(C(=O)[N-]c2cnc[nH]2)c(O)c1CC	296.5
CCc1nc(N(C)C)c(C(=O)NC2=CN=C[N]2)c(O)c1CC	CCc1nc(N(C)C)c(C(=O)Nc2cnc[n-]2)c(O)c1CC	263.0
CCc1nc(N(C)C)c(C(=O)Nc2cnc[nH]2)c([O])c1CC	CCc1nc(N(C)C)c(C(=O)Nc2cnc[nH]2)c([O-])c1CC	380.5